# Calculated geometry and vibrations (gas phase, Å, at the energy minimum)

## CC(=O)[C@@]1(C(=O)O[C@@H](C)N)[C@H](C)O[C@H]1/C(=N/O)P(C)C, C12H21N2O5P

Vibrational wavenumbers, cm⁻¹: 28, 28, 38, 54, 55, 84, 93, 109, 119, 128, 144, 156, 162, 176, 185, 192, 193, 227, 236, 250, 256, 264, 270, 293, 296, 325, 347, 368, 407, 412, 429, 451, 489, 512, 513, 568, 583, 609, 630, 690, 712, 728, 755, 793, 800, 819, 840, 865, 888, 898, 930, 936, 951, 968, 977, 984, 1015, 1026, 1029, 1054, 1080, 1098, 1105, 1150, 1174, 1183, 1208, 1234, 1284, 1298, 1312, 1313, 1316, 1333, 1371, 1380, 1389, 1395, 1398, 1406, 1424, 1454, 1467, 1474, 1476, 1480, 1485, 1489, 1490, 1495, 1505, 1506, 1660, 1675, 1765, 1784, 3038, 3040, 3040, 3045, 3048, 3071, 3093, 3116, 3122, 3123, 3124, 3126, 3130, 3136, 3141, 3152, 3153, 3163, 3526, 3618, 3830
Zero-point energy: 9.065 eV
Entropy at 298.15 K (vibrations below 60 cm^-1 counted as 60): 675.5 J/(mol K)
Rotational constants (GHz): 0.594, 0.188, 0.175

41
CC(=O)[C@@]1(C(=O)O[C@@H](C)N)[C@H](C)O[C@H]1/C(=N/O)P(C)C C12H21N2O5P
C -1.1579 -2.2070 1.0753
C -0.5353 -1.7186 -0.2059
O -0.4495 -2.4098 -1.1924
C 0.1274 -0.3411 -0.1621
C 1.1894 -0.3533 0.9240
O 1.3136 0.4805 1.7871
O 1.9798 -1.4196 0.7825
C 3.0959 -1.5487 1.7412
C 2.5626 -2.1917 2.9970
N 4.1282 -2.3204 1.1537
C 0.6465 0.1948 -1.5120
C 2.1200 0.3016 -1.7830
O 0.0397 1.4882 -1.2597
C -0.6873 0.9739 -0.1146
C -2.1589 0.9560 -0.4054
N -2.6720 -0.1980 -0.6093
O -4.0364 -0.1204 -0.9106
P -3.1382 2.5138 -0.4351
C -1.7988 3.7602 -0.2673
C -3.4293 2.6289 -2.2475
H -1.9334 -2.9317 0.8470
H -1.5690 -1.3873 1.6606
H -0.3815 -2.6994 1.6640
H 3.4512 -0.5395 1.9319
H 1.7458 -1.6020 3.4054
H 3.3573 -2.2596 3.7359
H 2.2043 -3.1972 2.7747
H 3.8117 -3.2533 0.9286
H 4.4905 -1.8893 0.3160
H 0.1304 -0.3175 -2.3251
H 2.2766 0.8877 -2.6873
H 2.5433 -0.6909 -1.9315
H 2.6363 0.7969 -0.9608
H -0.4688 1.5643 0.7742
H -4.2815 -1.0436 -1.0105
H -1.4195 3.7730 0.7535
H -2.2526 4.7329 -0.4583
H -0.9754 3.6039 -0.9614
H -2.5010 2.5330 -2.8086
H -4.1250 1.8506 -2.5497
H -3.8790 3.5996 -2.4546

## COC(=O)OCC#CC(=O)[C@@H]1[C@@H](F)[C@H](NO)C[C@@H]1N, C11H15FN2O5

Vibrational wavenumbers, cm⁻¹: 12, 19, 25, 34, 49, 76, 110, 134, 141, 149, 151, 176, 195, 197, 226, 240, 273, 309, 315, 342, 356, 369, 387, 396, 419, 460, 472, 521, 557, 600, 661, 696, 743, 768, 808, 834, 868, 893, 928, 946, 967, 978, 1000, 1010, 1013, 1038, 1052, 1055, 1084, 1089, 1146, 1152, 1164, 1191, 1209, 1223, 1233, 1235, 1258, 1269, 1285, 1305, 1325, 1338, 1339, 1346, 1381, 1393, 1406, 1409, 1417, 1486, 1487, 1496, 1500, 1510, 1519, 1651, 1727, 1805, 2296, 3028, 3036, 3063, 3070, 3070, 3098, 3108, 3114, 3115, 3154, 3187, 3464, 3498, 3582, 3841
Zero-point energy: 7.319 eV
Entropy at 298.15 K (vibrations below 60 cm^-1 counted as 60): 609.1 J/(mol K)
Rotational constants (GHz): 0.798, 0.128, 0.118

34
COC(=O)OCC#CC(=O)[C@@H]1[C@@H](F)[C@H](NO)C[C@@H]1N C11H15FN2O5
C -3.3843 4.4932 4.7745
O -3.2604 3.6059 3.6563
C -2.0864 2.9927 3.5879
O -1.1680 3.1187 4.3543
O -2.0953 2.2002 2.5107
C -0.8706 1.4762 2.3410
C -0.9777 0.6868 1.1250
C -1.0431 0.0257 0.1169
C -1.0711 -0.8003 -1.0758
O -1.9546 -0.6902 -1.9011
C 0.0419 -1.8137 -1.1939
C 1.4325 -1.3208 -0.7632
F 1.6526 -1.6821 0.5637
C 2.4401 -2.0310 -1.6852
N 3.0984 -1.1357 -2.6313
O 3.7138 -0.0826 -1.8649
C 1.6092 -3.0601 -2.4590
C 0.2248 -2.4262 -2.5849
N 0.2743 -1.3646 -3.5928
H -3.2544 3.9472 5.7046
H -4.3852 4.9010 4.7049
H -2.6413 5.2833 4.7122
H -0.0353 2.1716 2.2702
H -0.6993 0.8324 3.2024
H -0.2118 -2.6168 -0.4931
H 1.5477 -0.2399 -0.8155
H 3.2126 -2.4893 -1.0708
H 2.3623 -0.6606 -3.1479
H 4.6407 -0.1748 -2.0920
H 1.5358 -3.9814 -1.8810
H 2.0544 -3.2995 -3.4244
H -0.5505 -3.1694 -2.7868
H 0.4837 -1.7696 -4.4966
H -0.6355 -0.9265 -3.6647

## COC(=O)OCC#CC(=O)[C@@H]1[C@@H](F)[C@H](NO)C[C@H]1N, C11H15FN2O5

Vibrational wavenumbers, cm⁻¹: 5, 19, 26, 44, 60, 76, 112, 128, 128, 149, 169, 187, 197, 211, 246, 273, 278, 301, 329, 335, 363, 370, 404, 420, 468, 473, 495, 531, 561, 622, 660, 681, 706, 764, 807, 827, 854, 877, 900, 912, 923, 977, 982, 1006, 1029, 1038, 1044, 1065, 1072, 1097, 1106, 1137, 1158, 1185, 1191, 1198, 1217, 1232, 1264, 1293, 1310, 1313, 1326, 1327, 1328, 1348, 1378, 1402, 1413, 1425, 1434, 1475, 1487, 1490, 1500, 1510, 1514, 1659, 1723, 1811, 2288, 3052, 3056, 3069, 3071, 3083, 3086, 3119, 3144, 3149, 3156, 3189, 3492, 3507, 3582, 3754
Zero-point energy: 7.325 eV
Entropy at 298.15 K (vibrations below 60 cm^-1 counted as 60): 604.1 J/(mol K)
Rotational constants (GHz): 0.746, 0.148, 0.141

34
COC(=O)OCC#CC(=O)[C@@H]1[C@@H](F)[C@H](NO)C[C@H]1N C11H15FN2O5
C 3.6791 -2.8778 4.2975
O 2.2959 -2.5113 4.3840
C 1.6426 -2.6236 3.2373
O 2.0948 -2.9938 2.1874
O 0.3699 -2.2563 3.4496
C -0.4350 -2.2795 2.2695
C -0.1625 -1.1376 1.4012
C 0.0616 -0.1651 0.7205
C 0.3287 0.9773 -0.1403
O 0.8191 1.9923 0.3104
C -0.0262 0.7651 -1.5934
C 0.0977 2.0362 -2.4167
F 0.4424 1.6796 -3.7207
C -1.3155 2.5956 -2.4422
N -1.6221 3.0659 -1.0955
O -0.8174 4.2100 -0.7981
C -2.1506 1.3434 -2.6720
C -1.5017 0.2667 -1.7866
N -1.6757 -1.0537 -2.3635
H 4.1911 -2.2417 3.5812
H 3.7742 -3.9163 3.9930
H 4.0759 -2.7314 5.2945
H -0.2748 -3.2100 1.7289
H -1.4602 -2.2341 2.6262
H 0.6651 0.0103 -1.9761
H 0.8448 2.7343 -2.0537
H -1.4270 3.3673 -3.2072
H -2.5670 3.4318 -1.0919
H -0.1919 3.8545 -0.1556
H -3.2047 1.4818 -2.4351
H -2.0793 1.0480 -3.7185
H -1.9937 0.2557 -0.8153
H -1.1843 -1.1201 -3.2465
H -1.2933 -1.7635 -1.7523

## O=C(O)C(=O)/C=C/CO, C5H6O4

Vibrational wavenumbers, cm⁻¹: 58, 70, 105, 155, 229, 237, 292, 302, 392, 467, 536, 614, 719, 722, 751, 864, 900, 928, 988, 1033, 1103, 1143, 1217, 1230, 1309, 1320, 1390, 1417, 1424, 1486, 1684, 1734, 1841, 3011, 3077, 3158, 3225, 3654, 3839
Zero-point energy: 3.014 eV
Entropy at 298.15 K (vibrations below 60 cm^-1 counted as 60): 400.2 J/(mol K)
Rotational constants (GHz): 3.731, 0.789, 0.655

15
O=C(O)C(=O)/C=C/CO C5H6O4
O -1.5091 0.2033 -2.5826
C -0.3191 0.3461 -2.5784
O 0.4117 0.5755 -3.6657
C 0.5328 0.2766 -1.3005
O 1.7367 0.4172 -1.4199
C -0.1789 0.0438 -0.0421
C 0.5026 -0.0268 1.1064
C -0.1130 -0.2638 2.4447
O -1.5052 -0.4712 2.4190
H 1.3325 0.6410 -3.3615
H -1.2534 -0.0485 -0.0850
H 1.5809 0.0930 1.0802
H 0.4096 -1.0939 2.9323
H 0.0542 0.6157 3.0684
H -1.6823 -1.3081 1.9848

## C1CC[C@@H]2OCC[C@@]23CCCC[C@@H]3C1, C13H22O

Vibrational wavenumbers, cm⁻¹: 86, 128, 155, 183, 232, 243, 281, 292, 301, 326, 346, 393, 417, 461, 480, 509, 536, 556, 623, 676, 741, 806, 823, 834, 849, 865, 873, 898, 917, 948, 954, 974, 989, 996, 1013, 1014, 1051, 1062, 1089, 1108, 1109, 1123, 1128, 1146, 1153, 1183, 1189, 1212, 1219, 1252, 1254, 1264, 1278, 1297, 1304, 1319, 1330, 1332, 1360, 1368, 1375, 1377, 1383, 1385, 1392, 1394, 1399, 1404, 1413, 1426, 1481, 1483, 1488, 1491, 1494, 1497, 1499, 1504, 1508, 1538, 2988, 3003, 3004, 3010, 3015, 3015, 3018, 3024, 3028, 3029, 3036, 3051, 3058, 3060, 3064, 3071, 3072, 3074, 3079, 3081, 3095, 3108
Zero-point energy: 9.098 eV
Entropy at 298.15 K (vibrations below 60 cm^-1 counted as 60): 437.3 J/(mol K)
Rotational constants (GHz): 1.042, 0.643, 0.518

36
C1CC[C@@H]2OCC[C@@]23CCCC[C@@H]3C1 C13H22O
C 0.9493 2.5615 -0.0946
C 0.3871 2.5238 1.3181
C -0.9168 1.7468 1.4619
C -0.7867 0.2311 1.5589
O 0.0915 -0.1119 2.6367
C 1.2620 -0.7194 2.1201
C 0.8269 -1.4338 0.8534
C -0.3359 -0.5770 0.3033
C -1.5175 -1.4718 -0.1081
C -1.2184 -2.3665 -1.3008
C -0.8162 -1.5203 -2.4981
C 0.3530 -0.6158 -2.1396
C 0.0807 0.2752 -0.9201
C 1.2814 1.2042 -0.7010
H 0.2279 3.0637 -0.7473
H 1.8511 3.1781 -0.1007
H 1.1217 2.1064 2.0103
H 0.2133 3.5511 1.6441
H -1.4073 2.0613 2.3849
H -1.6042 1.9969 0.6475
H -1.7696 -0.1452 1.8544
H 1.6495 -1.3927 2.8827
H 2.0256 0.0372 1.9111
H 1.6462 -1.5481 0.1447
H 0.4623 -2.4311 1.1030
H -2.3706 -0.8288 -0.3528
H -1.8124 -2.0707 0.7569
H -0.4055 -3.0546 -1.0513
H -2.0902 -2.9790 -1.5351
H -1.6671 -0.9034 -2.8030
H -0.5583 -2.1507 -3.3504
H 1.2416 -1.2270 -1.9506
H 0.5998 0.0283 -2.9860
H -0.7828 0.9012 -1.1791
H 1.7464 1.3801 -1.6744
H 2.0421 0.7010 -0.0993

## C1CC[C@@H]2OCC[C@]23CCCC[C@H]3C1, C13H22O

Vibrational wavenumbers, cm⁻¹: 103, 140, 145, 175, 212, 254, 260, 298, 317, 332, 336, 403, 434, 456, 487, 501, 535, 565, 626, 699, 736, 802, 813, 820, 840, 855, 865, 885, 907, 943, 949, 975, 981, 988, 997, 1024, 1055, 1065, 1089, 1101, 1106, 1113, 1127, 1140, 1162, 1175, 1201, 1214, 1224, 1242, 1260, 1262, 1274, 1282, 1297, 1300, 1333, 1345, 1356, 1361, 1367, 1372, 1376, 1386, 1388, 1390, 1398, 1407, 1427, 1466, 1489, 1490, 1493, 1494, 1498, 1502, 1506, 1510, 1516, 1533, 2945, 2965, 3013, 3017, 3021, 3023, 3026, 3027, 3035, 3037, 3042, 3055, 3060, 3063, 3067, 3071, 3074, 3079, 3088, 3090, 3093, 3130
Zero-point energy: 9.099 eV
Entropy at 298.15 K (vibrations below 60 cm^-1 counted as 60): 436.5 J/(mol K)
Rotational constants (GHz): 0.894, 0.721, 0.504

36
C1CC[C@@H]2OCC[C@]23CCCC[C@H]3C1 C13H22O
C -2.1964 -1.5643 -0.7764
C -2.5858 -0.2669 -1.5001
C -1.4730 0.7600 -1.7439
C -0.9390 1.2162 -0.4058
O -0.5775 2.5887 -0.3340
C 0.0149 2.7317 0.9664
C 0.3546 1.3089 1.4715
C 0.2751 0.4926 0.1709
C 1.5698 0.7046 -0.6270
C 2.7553 0.0375 0.0803
C 2.4985 -1.4282 0.4378
C 1.1472 -1.6440 1.1231
C 0.0578 -1.0219 0.2548
C -1.3804 -1.4710 0.5259
H -1.6216 -2.1895 -1.4664
H -3.1203 -2.1107 -0.5736
H -3.0380 -0.5448 -2.4543
H -3.3693 0.2344 -0.9251
H -1.8901 1.6195 -2.2698
H -0.6804 0.3491 -2.3731
H -1.7576 1.0681 0.3140
H 0.9030 3.3535 0.8593
H -0.6862 3.2388 1.6318
H -0.3981 0.9613 2.1811
H 1.3205 1.2786 1.9684
H 1.4516 0.2700 -1.6237
H 1.7703 1.7672 -0.7679
H 3.6426 0.1088 -0.5511
H 2.9898 0.5908 0.9920
H 3.3121 -1.8039 1.0604
H 2.5047 -2.0229 -0.4805
H 0.9659 -2.7138 1.2484
H 1.1417 -1.1995 2.1223
H 0.2677 -1.3884 -0.7594
H -1.8793 -0.8372 1.2638
H -1.3501 -2.4735 0.9597